# Tautomeric equilibria, computed (isolated molecules, 298.15 K, ±1.4 to 4 kJ/mol)

| tautomer A | tautomer B | ΔH (A to B) (kJ/mol) | ΔG (A to B) (kJ/mol) | B at equilibrium (%) |
| --- | --- | --- | --- | --- |
| S=CCc1cccs1 | SC=Cc1cccs1 | -19.8 | -21.0 | >99 |
| CC(O)=NC1CCC(Cc2ccccc2)CC1 | CC(=O)NC1CCC(Cc2ccccc2)CC1 | -62.8 | -67.2 | >99 |
| C=C(O)NC1CCC(Cc2ccccc2)CC1 | CC(=O)NC1CCC(Cc2ccccc2)CC1 | -119.4 | -125.3 | >99 |
| C=C(O)CCC(O)C(O)O | CC(=O)CCC(O)C(O)O | -52.4 | -54.9 | >99 |
| CC(O)=CCC(O)C(O)O | CC(=O)CCC(O)C(O)O | -33.2 | -39.3 | >99 |
| C=C(O)CC(=O)c1cccc(-c2ccccc2)c1 | CC(=O)CC(=O)c1cccc(-c2ccccc2)c1 | -47.6 | -51.1 | >99 |
| CC(=O)C=C(O)c1cccc(-c2ccccc2)c1 | CC(=O)CC(=O)c1cccc(-c2ccccc2)c1 | 10.1 | 8.6 | 3 |
| CC(O)=CC(=O)c1cccc(-c2ccccc2)c1 | CC(=O)CC(=O)c1cccc(-c2ccccc2)c1 | 12.0 | 8.5 | 3 |
| C=C(O)C=C(O)c1cccc(-c2ccccc2)c1 | CC(=O)CC(=O)c1cccc(-c2ccccc2)c1 | -67.3 | -70.3 | >99 |
| C=C(O)NC1CCNC(Oc2cccc(CCO)c2)C1 | CC(=O)NC1CCNC(Oc2cccc(CCO)c2)C1 | -140.2 | -131.5 | >99 |
| CC(O)=NC1CCNC(Oc2cccc(CCO)c2)C1 | CC(=O)NC1CCNC(Oc2cccc(CCO)c2)C1 | -75.3 | -66.8 | >99 |
| N=c1cc(CN)cc[nH]1 | NCc1ccnc(N)c1 | -54.8 | -55.6 | >99 |
| NC1=CCOC1O | NC1CCOC1=O | -82.2 | -80.9 | >99 |
| NC1=C(O)OCC1 | NC1CCOC1=O | -98.3 | -97.6 | >99 |
| N=C1CCOC1O | NC1CCOC1=O | -83.7 | -82.8 | >99 |
| C=C(O)OC(CO)C[Si](C)(C)C | CC(=O)OC(CO)C[Si](C)(C)C | -110.0 | -112.9 | >99 |
| NC(O)=CC=C1C=C(S)C=CC1 | NC(=O)CCc1cccc(S)c1 | -191.0 | -188.3 | >99 |
| N=C(O)CCC1=CC=CC(=S)C1 | NC(=O)CCc1cccc(S)c1 | -154.3 | -156.5 | >99 |
| NC(=O)C=CC1=CCC=C(S)C1 | NC(=O)CCc1cccc(S)c1 | -116.5 | -111.4 | >99 |
| NC(=O)CC=C1C=CCC(=S)C1 | NC(=O)CCc1cccc(S)c1 | -127.4 | -129.2 | >99 |
| C#CCC(CO)C(O)=NCC(C)=O | C#CCC(CO)C(=O)NCC(C)=O | -62.2 | -63.7 | >99 |
| C#CCC(CO)=C(O)NCC(C)=O | C#CCC(CO)C(=O)NCC(C)=O | -111.7 | -106.9 | >99 |
| C#CCC(CO)C(=O)NCC(=C)O | C#CCC(CO)C(=O)NCC(C)=O | -49.8 | -54.5 | >99 |
| C#CCC(CO)=C(O)NCC(=C)O | C#CCC(CO)C(=O)NCC(C)=O | -167.1 | -165.7 | >99 |
| C=C(O)c1cscc1C(=O)OC | COC(=O)c1cscc1C(C)=O | -34.8 | -39.1 | >99 |
| C=Cc1n[nH]cc1C | C=Cc1[nH]ncc1C | 1.9 | 0.8 | 42 |
| CC=C1N=NC=C1C | C=Cc1[nH]ncc1C | -77.4 | -76.0 | >99 |